Reaction energies (computed, isolated molecules, 298.15 K, ±0.03 eV)

reaction                                                                                                   reaction enthalpy (eV)  Gibbs energy of reaction (eV)
CC(Br)c1cccc(OCC#N)c1 ⇌ C=Cc1cccc(OCC#N)c1 + hydrogen bromide, Br                                          0.729                   0.251
N#CCOc1cccc(CCO)c1 ⇌ C=Cc1cccc(OCC#N)c1 + water, O                                                         0.288                   -0.184
C=Cc1cccc(OCC(N)=O)c1 ⇌ C=Cc1cccc(OCC#N)c1 + water, O                                                      0.995                   0.497
C=Cc1cc(Cl)cc(OCC#N)c1 + hydrogen chloride, Cl ⇌ C=Cc1cccc(OCC#N)c1 + chlorine, ClCl                       1.254                   1.227
CC(=O)COc1cccc(C(C)Br)c1 ⇌ C=Cc1cccc(OCC(C)=O)c1 + hydrogen bromide, Br                                    0.708                   0.226
CC(=O)COc1cccc(CCCl)c1 ⇌ C=Cc1cccc(OCC(C)=O)c1 + hydrogen chloride, Cl                                     0.555                   0.072
C=Cc1cccc(OC(Cl)C(C)=O)c1 + hydrogen chloride, Cl ⇌ C=Cc1cccc(OCC(C)=O)c1 + chlorine, ClCl                 1.275                   1.261
CC(=O)COc1cccc(C(C)Cl)c1 ⇌ C=Cc1cccc(OCC(C)=O)c1 + hydrogen chloride, Cl                                   0.597                   0.117
C=Cc1cc(OCC(C)C)ccc1[N+](=O)[O-] + water, O ⇌ C=Cc1cccc(OCC(C)C)c1 + nitric acid, O[N+](=O)[O-]            1.202                   1.113
C=Cc1cccc(OCCC)c1 + ethane, CC ⇌ C=Cc1cccc(OCC(C)C)c1 + methane, C                                         -0.202                  -0.154
C=Cc1cccc(OCC)c1 + propane, CCC ⇌ C=Cc1cccc(OCC(C)C)c1 + methane, C                                        -0.197                  -0.111
CC(C)COc1cccc(C(C)O)c1 ⇌ C=Cc1cccc(OCC(C)C)c1 + water, O                                                   0.422                   -0.073
C=Cc1cc(OCC(F)(F)F)ccc1[N+](=O)[O-] + water, O ⇌ C=Cc1cccc(OCC(F)(F)F)c1 + nitric acid, O[N+](=O)[O-]      1.158                   1.069
OCCc1cccc(OCC(F)(F)F)c1 ⇌ C=Cc1cccc(OCC(F)(F)F)c1 + water, O                                               0.325                   -0.173
C=Cc1cccc(OCC(F)(F)F)c1[N+](=O)[O-] + water, O ⇌ C=Cc1cccc(OCC(F)(F)F)c1 + nitric acid, O[N+](=O)[O-]      0.965                   0.904
C=Cc1cc(Cl)cc(OCC(F)(F)F)c1 + hydrogen chloride, Cl ⇌ C=Cc1cccc(OCC(F)(F)F)c1 + chlorine, ClCl             1.259                   1.232
NC(=O)COc1cccc(C2CC=CCC2)c1 ⇌ C=Cc1cccc(OCC(N)=O)c1 + 1,3-butadiene, C=CC=C                                1.631                   0.978
C=Cc1cccc(OCC(=O)O)c1 + ammonia, N ⇌ C=Cc1cccc(OCC(N)=O)c1 + water, O                                      -0.219                  -0.211
CCc1cccc(OCC(N)=O)c1 ⇌ C=Cc1cccc(OCC(N)=O)c1 + hydrogen, [H][H]                                            1.220                   0.850
CC(O)c1cccc(OCC(N)=O)c1 ⇌ C=Cc1cccc(OCC(N)=O)c1 + water, O                                                 0.413                   -0.075
CCOc1cccc(C(C)O)c1 ⇌ C=Cc1cccc(OCC)c1 + water, O                                                           0.436                   -0.057
CCOc1cccc(CCCl)c1 ⇌ C=Cc1cccc(OCC)c1 + hydrogen chloride, Cl                                               0.561                   0.104
CCOc1cccc(C(C)Br)c1 ⇌ C=Cc1cccc(OCC)c1 + hydrogen bromide, Br                                              0.721                   0.240
CCOc1cccc(C(C)Cl)c1 ⇌ C=Cc1cccc(OCC)c1 + hydrogen chloride, Cl                                             0.624                   0.149
C=Cc1ccc(Cl)c(OCCc2ccccc2)c1 + hydrogen chloride, Cl ⇌ C=Cc1cccc(OCCc2ccccc2)c1 + chlorine, ClCl           1.226                   1.180
OCCc1cccc(OCCc2ccccc2)c1 ⇌ C=Cc1cccc(OCCc2ccccc2)c1 + water, O                                             0.294                   -0.227
BrCC(Br)c1cccc(OCCc2ccccc2)c1 ⇌ C=Cc1cccc(OCCc2ccccc2)c1 + bromine, BrBr                                   1.157                   0.633
C=Cc1cccc(OCCc2cccc([N+](=O)[O-])c2)c1 + water, O ⇌ C=Cc1cccc(OCCc2ccccc2)c1 + nitric acid, O[N+](=O)[O-]  1.334                   1.244
ClCOc1cccc(CCBr)c1 ⇌ C=Cc1cccc(OCCl)c1 + hydrogen bromide, Br                                              0.652                   0.187
CC(Cl)c1cccc(OCCl)c1 ⇌ C=Cc1cccc(OCCl)c1 + hydrogen chloride, Cl                                           0.627                   0.151
ClCOc1cccc(C(Br)CBr)c1 ⇌ C=Cc1cccc(OCCl)c1 + bromine, BrBr                                                 1.158                   0.639
C=Cc1cc(OCCl)ccc1Cl + hydrogen chloride, Cl ⇌ C=Cc1cccc(OCCl)c1 + chlorine, ClCl                           1.225                   1.189
CC(Br)c1cccc(OCF)c1 ⇌ C=Cc1cccc(OCF)c1 + hydrogen bromide, Br                                              0.717                   0.237
FCOc1cccc(CCCl)c1 ⇌ C=Cc1cccc(OCF)c1 + hydrogen chloride, Cl                                               0.556                   0.098
C=Cc1cccc(OCF)c1[N+](=O)[O-] + water, O ⇌ C=Cc1cccc(OCF)c1 + nitric acid, O[N+](=O)[O-]                    1.003                   0.945
CC(O)c1cccc(OCF)c1 ⇌ C=Cc1cccc(OCF)c1 + water, O                                                           0.429                   -0.064
C=Cc1ccc([N+](=O)[O-])c(OCN)c1 + water, O ⇌ C=Cc1cccc(OCN)c1 + nitric acid, O[N+](=O)[O-]                  1.100                   1.036
NCOc1cccc(C(Br)CBr)c1 ⇌ C=Cc1cccc(OCN)c1 + bromine, BrBr                                                   1.139                   0.611
NCOc1cccc(CCO)c1 ⇌ C=Cc1cccc(OCN)c1 + water, O                                                             0.329                   -0.167
CCc1cccc(OCN)c1 ⇌ C=Cc1cccc(OCN)c1 + hydrogen, [H][H]                                                      1.218                   0.844
C=Cc1cc(Cl)cc(OCOC(C)=O)c1 + hydrogen chloride, Cl ⇌ C=Cc1cccc(OCOC(C)=O)c1 + chlorine, ClCl               1.267                   1.237
CCc1cccc(OCOC(C)=O)c1 ⇌ C=Cc1cccc(OCOC(C)=O)c1 + hydrogen, [H][H]                                          1.219                   0.844
ethylene, C=C + CC(=O)OCOc1cccc(C)c1 ⇌ C=Cc1cccc(OCOC(C)=O)c1 + methane, C                                 -0.305                  -0.242
CC(=O)OCOc1cccc(CCCl)c1 ⇌ C=Cc1cccc(OCOC(C)=O)c1 + hydrogen chloride, Cl                                   0.553                   0.091
C=Cc1ccc(Cl)c(OCOC)c1 + hydrogen chloride, Cl ⇌ C=Cc1cccc(OCOC)c1 + chlorine, ClCl                         1.196                   1.172
C=Cc1cccc(OCOC)c1[N+](=O)[O-] + water, O ⇌ C=Cc1cccc(OCOC)c1 + nitric acid, O[N+](=O)[O-]                  1.045                   0.986
ethylene, C=C + COCOc1cccc(C)c1 ⇌ C=Cc1cccc(OCOC)c1 + methane, C                                           -0.309                  -0.249
COCOc1cccc(C2CC=CCC2)c1 ⇌ C=Cc1cccc(OCOC)c1 + 1,3-butadiene, C=CC=C                                        1.628                   0.974